## Calculated vibrations (gas phase, harmonic)

### Cc1cc(C2CC2)on1, C7H9NO

Harmonic vibrations (cm^-1): 16, 118, 131, 164, 263, 328, 400, 438, 586, 649, 700, 715, 785, 798, 834, 907, 921, 950, 986, 1011, 1046, 1058, 1069, 1083, 1088, 1130, 1172, 1206, 1224, 1250, 1402, 1420, 1465, 1475, 1493, 1495, 1516, 1551, 1654, 3052, 3120, 3150, 3151, 3156, 3193, 3240, 3253, 3270
Zero-point energy: 389 kJ/mol
Entropy at 298.15 K (vibrations below 60 cm^-1 counted as 60): 377.3 J/(mol K)
Rotational constants (GHz): 4.521, 0.998, 0.877

### Cc1cc(O)no1, C4H5NO2

Harmonic vibrations (cm^-1): 105, 193, 287, 370, 436, 450, 602, 620, 708, 757, 789, 937, 1000, 1029, 1047, 1070, 1164, 1238, 1321, 1419, 1486, 1495, 1552, 1565, 1676, 3057, 3128, 3155, 3291, 3802
Zero-point energy: 238 kJ/mol
Entropy at 298.15 K (vibrations below 60 cm^-1 counted as 60): 329.0 J/(mol K)
Rotational constants (GHz): 7.867, 2.046, 1.640

### Clc1cc(Cc2ccccc2)on1, C10H8ClNO

Harmonic vibrations (cm^-1): 22, 36, 52, 146, 181, 266, 322, 335, 361, 410, 458, 505, 601, 621, 630, 671, 706, 716, 790, 805, 835, 860, 932, 941, 946, 989, 992, 1008, 1014, 1020, 1050, 1102, 1123, 1174, 1200, 1203, 1218, 1240, 1333, 1357, 1364, 1408, 1482, 1489, 1490, 1536, 1635, 1637, 1656, 3048, 3092, 3174, 3175, 3189, 3199, 3210, 3291
Zero-point energy: 414 kJ/mol
Entropy at 298.15 K (vibrations below 60 cm^-1 counted as 60): 435.2 J/(mol K)
Rotational constants (GHz): 1.486, 0.346, 0.311

### FC(F)(F)c1cc(Br)no1, C4HBrF3NO

Harmonic vibrations (cm^-1): 35, 99, 121, 234, 240, 294, 400, 417, 468, 551, 589, 648, 724, 758, 833, 935, 970, 986, 1077, 1204, 1215, 1232, 1335, 1394, 1478, 1657, 3300
Zero-point energy: 139 kJ/mol
Entropy at 298.15 K (vibrations below 60 cm^-1 counted as 60): 395.1 J/(mol K)
Rotational constants (GHz): 3.073, 0.378, 0.358